## Geometry, computed (isolated molecules, Å, at the energy minimum)

24
C8H15N
H 1.400 2.507 -0.382
H -0.215 -2.000 1.668
C 0.478 -0.147 -0.260
C -0.116 2.070 0.908
H 0.847 -2.703 -1.986
H -1.780 -2.324 0.919
C -0.250 -1.459 -0.423
H -2.435 -0.047 1.123
H 1.200 -0.285 0.558
C 0.994 -1.982 -1.185
H -1.106 0.098 2.253
H -0.961 2.614 1.337
H 2.266 -0.142 -1.676
H 1.770 -2.334 -0.506
H -1.265 1.062 -0.594
H -1.026 -1.296 -1.181
C -1.357 -0.167 1.225
H 0.535 1.800 1.743
C -0.927 -1.648 0.920
H 0.665 -0.217 -2.456
C -0.601 0.797 0.235
N 0.619 2.991 0.045
H 0.026 3.294 -0.718
C 1.239 -0.484 -1.569

Structure: NC[C@@H]1CC[C@@H]2CC[C@H]21

26
C8H16N2
H -3.747 0.415 0.965
H 1.649 -2.279 0.326
H 0.453 1.508 -2.641
H 0.854 0.295 1.757
H -0.915 -1.852 0.537
H 2.283 1.261 -0.224
C 0.694 1.711 -1.587
H 0.664 -1.354 2.366
H -1.271 1.574 -0.917
C 1.871 0.853 -1.149
H 0.871 2.780 -1.476
H -0.891 -0.633 -1.477
H 2.669 0.806 -1.888
C -0.652 -0.798 0.691
C 0.665 -0.741 1.465
H -2.004 -0.589 2.338
C -1.806 -0.096 1.379
N -2.978 -0.047 0.499
C -0.280 -0.206 -0.675
C 1.231 -0.519 -0.877
H -1.507 0.930 1.589
H 1.380 -1.175 -1.734
C 1.691 -1.192 0.426
H -3.295 -0.986 0.291
N -0.343 1.257 -0.670
H 2.716 -0.926 0.687

Structure: NC[C@@H]1CC[C@@H]2CCN[C@@H]21